Computed conformers (isolated molecules, atoms numbered as in the SMILES, hydrogens last, machine-learned potential, ±0.1 kcal/mol)

CC(=O)C[C@@H](NS(C)(=O)=O)C(=O)O

| conformer | shape | ΔE (kcal/mol) |
| --- | --- | --- |
| 1 | C1-C2-C4-C5 172°; C2-C4-C5-N6 -64°; C4-C5-N6-S7 -132°; C5-N6-S7-C8 -75°; C4-C5-C11-O12 -144° | 0.00 |
| 2 | C1-C2-C4-C5 -171°; C2-C4-C5-N6 59°; C4-C5-N6-S7 66°; C5-N6-S7-C8 115°; C4-C5-C11-O12 -147°; hydrogen bond N6-H···O3 2.30 Å | 1.17 |
| 3 | C1-C2-C4-C5 -175°; C2-C4-C5-N6 -64°; C4-C5-N6-S7 -147°; C5-N6-S7-C8 111°; C4-C5-C11-O12 39° | 2.11 |
| 4 | C1-C2-C4-C5 -126°; C2-C4-C5-N6 -53°; C4-C5-N6-S7 -130°; C5-N6-S7-C8 -160°; C4-C5-C11-O12 -4°; hydrogen bond N6-H···O3 1.97 Å; hydrogen bond O13-H···O9 1.86 Å | 2.95 |
| 5 | C1-C2-C4-C5 -178°; C2-C4-C5-N6 -66°; C4-C5-N6-S7 -142°; C5-N6-S7-C8 109°; C4-C5-C11-O12 -138° | 2.98 |

CC(=O)C[C@@H](N[SiH3])C(=O)O

| conformer | shape | ΔE (kcal/mol) |
| --- | --- | --- |
| 1 | C1-C2-C4-C5 -160°; C2-C4-C5-N6 -65°; C4-C5-N6-Si7 -91°; C4-C5-C8-O9 33°; C5-C8-O10-H21 6°; hydrogen bond N6-H···O3 2.16 Å | 0.00 |
| 2 | C1-C2-C4-C5 -161°; C2-C4-C5-N6 158°; C4-C5-N6-Si7 -89°; C4-C5-C8-O9 -116°; C5-C8-O10-H21 -2°; hydrogen bond N6-H···O9 2.10 Å; hydrogen bond O10-H···O3 1.75 Å | 1.17 |
| 3 | C1-C2-C4-C5 176°; C2-C4-C5-N6 -66°; C4-C5-N6-Si7 -145°; C4-C5-C8-O9 -144°; C5-C8-O10-H21 178° | 1.45 |
| 4 | C1-C2-C4-C5 174°; C2-C4-C5-N6 178°; C4-C5-N6-Si7 -100°; C4-C5-C8-O9 -37°; C5-C8-O10-H21 177° | 2.81 |
| 5 | C1-C2-C4-C5 50°; C2-C4-C5-N6 55°; C4-C5-N6-Si7 -155°; C4-C5-C8-O9 -104°; C5-C8-O10-H21 -177° | 2.98 |